**Conformers (computed, gas phase, atoms numbered as in the SMILES, hydrogens last, ±0.4 kJ/mol)**

O=S(=O)(N[C@H]1C[C@@H]2C[C@H]3CCCS[C@@H]3[C@H]21)c1cnns1

conformer: shape | energy above the lowest (kJ/mol)
1: O1-S2-N4-C5 -13°; S2-N4-C5-C6 -177°; O1-S2-C16-C17 -7°; C8 on C9 equatorial; C15 on C14 equatorial | 0.00
2: O1-S2-N4-C5 67°; S2-N4-C5-C6 -162°; O1-S2-C16-C17 -19°; C8 on C9 equatorial; C15 on C14 equatorial | 4.75
3: O1-S2-N4-C5 -147°; S2-N4-C5-C6 -178°; O1-S2-C16-C17 -61°; C8 on C9 equatorial; C15 on C14 equatorial | 5.60
4: O1-S2-N4-C5 18°; S2-N4-C5-C6 75°; O1-S2-C16-C17 14°; C8 on C9 equatorial; C15 on C14 equatorial | 9.40

O=S(=O)(N[C@H]1C[C@H]2CC[C@]23CCCC[C@H]13)c1cc(CBr)[nH]n1

1: O1-S2-N4-C5 177°; S2-N4-C5-C6 104°; O1-S2-C16-C17 132°; C17-C18-C19-Br20 113°; C9 on C10 axial; C7 on C10 equatorial; C5 on C15 axial | 0.00
2: O1-S2-N4-C5 178°; S2-N4-C5-C6 105°; O1-S2-C16-C17 131°; C17-C18-C19-Br20 -139°; C9 on C10 axial; C7 on C10 equatorial; C5 on C15 axial | 3.69
3: O1-S2-N4-C5 49°; S2-N4-C5-C6 112°; O1-S2-C16-C17 140°; C17-C18-C19-Br20 -120°; C9 on C10 axial; C7 on C10 equatorial; C5 on C15 axial | 5.82
4: O1-S2-N4-C5 48°; S2-N4-C5-C6 110°; O1-S2-C16-C17 139°; C17-C18-C19-Br20 -140°; C9 on C10 axial; C7 on C10 equatorial; C5 on C15 axial | 6.00
5: O1-S2-N4-C5 47°; S2-N4-C5-C6 87°; O1-S2-C16-C17 6°; C17-C18-C19-Br20 -118° | 13.31

O=S(=O)(N[C@H]1C[C@H]2CC[C@@]23CCCC[C@H]13)c1cc(CBr)[nH]n1

1: O1-S2-N4-C5 176°; S2-N4-C5-C6 129°; O1-S2-C16-C17 -18°; C17-C18-C19-Br20 -116°; C9 on C10 axial; C7 on C10 equatorial; C5 on C15 equatorial | 0.00
2: O1-S2-N4-C5 179°; S2-N4-C5-C6 82°; O1-S2-C16-C17 -125°; C17-C18-C19-Br20 -118°; C9 on C10 axial; C7 on C10 equatorial; C5 on C15 equatorial | 1.01
3: O1-S2-N4-C5 178°; S2-N4-C5-C6 100°; O1-S2-C16-C17 107°; C17-C18-C19-Br20 121°; C9 on C10 axial; C7 on C10 equatorial; C5 on C15 equatorial | 2.35
4: O1-S2-N4-C5 178°; S2-N4-C5-C6 96°; O1-S2-C16-C17 104°; C17-C18-C19-Br20 -124°; C9 on C10 axial; C7 on C10 equatorial; C5 on C15 equatorial | 3.92
5: O1-S2-N4-C5 -175°; S2-N4-C5-C6 128°; O1-S2-C16-C17 -114°; C17-C18-C19-Br20 -129°; C9 on C10 axial; C7 on C10 equatorial; C5 on C15 equatorial | 4.66

O=S(=O)(N[C@H]1C[C@H]2CC[C@H]2C[C@H]2CSCC[C@H]21)c1cnn[nH]1

1: O1-S2-N4-C5 -19°; S2-N4-C5-C6 162°; O1-S2-C18-C19 175°; C11 on C12 axial; C5 on C17 equatorial | 0.00
2: O1-S2-N4-C5 -177°; S2-N4-C5-C6 129°; O1-S2-C18-C19 -163°; C11 on C12 axial; C5 on C17 equatorial | 0.61
3: O1-S2-N4-C5 -33°; S2-N4-C5-C6 89°; O1-S2-C18-C19 171°; C11 on C12 axial; C5 on C17 equatorial | 5.22
4: O1-S2-N4-C5 83°; S2-N4-C5-C6 170°; O1-S2-C18-C19 -152°; C11 on C12 axial; C5 on C17 equatorial | 21.46
5: O1-S2-N4-C5 -50°; S2-N4-C5-C6 88°; O1-S2-C18-C19 34° | 22.32

O=S(=O)(N[C@H]1C[C@H]2CC[C@@H]2C[C@H]2CSCC[C@H]21)c1cnn[nH]1

1: O1-S2-N4-C5 -18°; S2-N4-C5-C6 155°; O1-S2-C18-C19 177°; C11 on C12 axial; C5 on C17 equatorial | 0.00
2: O1-S2-N4-C5 -36°; S2-N4-C5-C6 149°; O1-S2-C18-C19 -178°; C11 on C12 axial; C5 on C17 equatorial | 0.23
3: O1-S2-N4-C5 -177°; S2-N4-C5-C6 129°; O1-S2-C18-C19 42°; C11 on C12 axial; C5 on C17 equatorial | 0.47
4: O1-S2-N4-C5 -177°; S2-N4-C5-C6 124°; O1-S2-C18-C19 -164°; C11 on C12 axial; C5 on C17 equatorial | 0.49
5: O1-S2-N4-C5 -173°; S2-N4-C5-C6 135°; O1-S2-C18-C19 46°; C11 on C12 axial; C5 on C17 equatorial | 0.61

O=S(=O)(N[C@H]1C[C@H]2CC[C@@H]2C[C@@H]2CSCC[C@@H]21)c1cnn[nH]1

1: O1-S2-N4-C5 -44°; S2-N4-C5-C6 141°; O1-S2-C18-C19 -176°; C11 on C12 axial; C5 on C17 equatorial | 0.00
2: O1-S2-N4-C5 48°; S2-N4-C5-C6 134°; O1-S2-C18-C19 -33°; C11 on C12 axial; C5 on C17 equatorial | 13.93
3: O1-S2-N4-C5 -26°; S2-N4-C5-C6 87°; O1-S2-C18-C19 -177°; C11 on C12 axial; C5 on C17 equatorial | 16.80
4: O1-S2-N4-C5 -163°; S2-N4-C5-C6 86°; O1-S2-C18-C19 -44°; C11 on C12 axial; C5 on C17 equatorial | 16.92
5: O1-S2-N4-C5 -155°; S2-N4-C5-C6 -60°; O1-S2-C18-C19 -56°; C11 on C12 axial; C5 on C17 equatorial | 22.70